# Bond strengths (computed, isolated molecules, 298.15 K, some bonds left out, ±2 kJ/mol)

## C1CC(C2CO2)N1

{"bond": "C-H", "radicals_formed": "C1C[C](C2CO2)N1 + [H]", "bond_dissociation_enthalpy_kj_per_mol": 383.9}
{"bond": "C-C", "radicals_formed": "[CH]1CCN1 + [CH]1CO1", "bond_dissociation_enthalpy_kj_per_mol": 391.7}
{"bond": "C-H", "radicals_formed": "[CH]1CC(C2CO2)N1 + [H]", "bond_dissociation_enthalpy_kj_per_mol": 393.8}
{"bond": "N-H", "radicals_formed": "C1CC(C2CO2)[N]1 + [H]", "bond_dissociation_enthalpy_kj_per_mol": 396.4}
{"bond": "C-H", "radicals_formed": "[CH]1CNC1C1CO1 + [H]", "bond_dissociation_enthalpy_kj_per_mol": 426.8}
{"bond": "C-H", "radicals_formed": "C1CC([C]2CO2)N1 + [H]", "bond_dissociation_enthalpy_kj_per_mol": 428.4}
{"bond": "C-H", "radicals_formed": "[CH]1OC1C1CCN1 + [H]", "bond_dissociation_enthalpy_kj_per_mol": 433.0}

## CN(CC(=O)O)C(=O)Cc1ccccc1

{"bond": "C-C", "radicals_formed": "CN([C]=O)CC(=O)O + [CH2]c1ccccc1", "bond_dissociation_enthalpy_kj_per_mol": 314.4}
{"bond": "C-C", "radicals_formed": "[CH2]N(C)C(=O)Cc1ccccc1 + O=[C]O", "bond_dissociation_enthalpy_kj_per_mol": 354.8}
{"bond": "C-N", "radicals_formed": "C[N]C(=O)Cc1ccccc1 + [CH2]C(=O)O", "bond_dissociation_enthalpy_kj_per_mol": 357.7}
{"bond": "C-H", "radicals_formed": "CN(CC(=O)O)C(=O)[CH]c1ccccc1 + [H]", "bond_dissociation_enthalpy_kj_per_mol": 359.4}
{"bond": "C-H", "radicals_formed": "CN([CH]C(=O)O)C(=O)Cc1ccccc1 + [H]", "bond_dissociation_enthalpy_kj_per_mol": 363.7}
{"bond": "C-N", "radicals_formed": "C[N]CC(=O)O + O=[C]Cc1ccccc1", "bond_dissociation_enthalpy_kj_per_mol": 383.5}
{"bond": "C-N", "radicals_formed": "[CH3] + O=C(O)C[N]C(=O)Cc1ccccc1", "bond_dissociation_enthalpy_kj_per_mol": 385.6}
{"bond": "C-H", "radicals_formed": "[CH2]N(CC(=O)O)C(=O)Cc1ccccc1 + [H]", "bond_dissociation_enthalpy_kj_per_mol": 392.7}
{"bond": "C-C", "radicals_formed": "[CH2]C(=O)N(C)CC(=O)O + [c]1ccccc1", "bond_dissociation_enthalpy_kj_per_mol": 417.2}
{"bond": "C-O", "radicals_formed": "CN(C[C]=O)C(=O)Cc1ccccc1 + [OH]", "bond_dissociation_enthalpy_kj_per_mol": 457.1}
{"bond": "O-H", "radicals_formed": "CN(CC([O])=O)C(=O)Cc1ccccc1 + [H]", "bond_dissociation_enthalpy_kj_per_mol": 462.2}
{"bond": "C-H", "radicals_formed": "CN(CC(=O)O)C(=O)Cc1[c]cccc1 + [H]", "bond_dissociation_enthalpy_kj_per_mol": 471.0}
{"bond": "C-H", "radicals_formed": "CN(CC(=O)O)C(=O)Cc1c[c]ccc1 + [H]", "bond_dissociation_enthalpy_kj_per_mol": 471.9}
{"bond": "C-H", "radicals_formed": "CN(CC(=O)O)C(=O)Cc1cc[c]cc1 + [H]", "bond_dissociation_enthalpy_kj_per_mol": 472.0}

## CCc1ncc(C(=O)O)cn1

{"bond": "C-C", "radicals_formed": "[CH3] + [CH2]c1ncc(C(=O)O)cn1", "bond_dissociation_enthalpy_kj_per_mol": 334.6}
{"bond": "C-H", "radicals_formed": "C[CH]c1ncc(C(=O)O)cn1 + [H]", "bond_dissociation_enthalpy_kj_per_mol": 366.4}
{"bond": "C-H", "radicals_formed": "[CH2]Cc1ncc(C(=O)O)cn1 + [H]", "bond_dissociation_enthalpy_kj_per_mol": 427.7}
{"bond": "C-C", "radicals_formed": "[CH2]C + O=C(O)c1cn[c]nc1", "bond_dissociation_enthalpy_kj_per_mol": 429.2}
{"bond": "C-C", "radicals_formed": "CCc1nc[c]cn1 + O=[C]O", "bond_dissociation_enthalpy_kj_per_mol": 449.4}
{"bond": "C-H", "radicals_formed": "CCc1n[c]c(C(=O)O)cn1 + [H]", "bond_dissociation_enthalpy_kj_per_mol": 452.3}
{"bond": "C-O", "radicals_formed": "CCc1ncc([C]=O)cn1 + [OH]", "bond_dissociation_enthalpy_kj_per_mol": 460.4}
{"bond": "O-H", "radicals_formed": "CCc1ncc(C([O])=O)cn1 + [H]", "bond_dissociation_enthalpy_kj_per_mol": 464.2}

## CS(=O)(=O)OCCc1cccs1

{"bond": "C-C", "radicals_formed": "[CH2]OS(C)(=O)=O + [CH2]c1cccs1", "bond_dissociation_enthalpy_kj_per_mol": 323.0}
{"bond": "C-S", "radicals_formed": "[CH3] + O=[S](=O)OCCc1cccs1", "bond_dissociation_enthalpy_kj_per_mol": 327.7}
{"bond": "O-S", "radicals_formed": "C[S](=O)=O + [O]CCc1cccs1", "bond_dissociation_enthalpy_kj_per_mol": 345.6}
{"bond": "C-H", "radicals_formed": "CS(=O)(=O)OC[CH]c1cccs1 + [H]", "bond_dissociation_enthalpy_kj_per_mol": 364.0}
{"bond": "C-O", "radicals_formed": "CS([O])(=O)=O + [CH2]Cc1cccs1", "bond_dissociation_enthalpy_kj_per_mol": 375.5}
{"bond": "C-H", "radicals_formed": "CS(=O)(=O)O[CH]Cc1cccs1 + [H]", "bond_dissociation_enthalpy_kj_per_mol": 413.1}
{"bond": "C-C", "radicals_formed": "[CH2]COS(C)(=O)=O + [c]1cccs1", "bond_dissociation_enthalpy_kj_per_mol": 461.1}
{"bond": "C-H", "radicals_formed": "CS(=O)(=O)OCCc1c[c]cs1 + [H]", "bond_dissociation_enthalpy_kj_per_mol": 483.6}
{"bond": "C-H", "radicals_formed": "CS(=O)(=O)OCCc1[c]ccs1 + [H]", "bond_dissociation_enthalpy_kj_per_mol": 485.0}
{"bond": "C-H", "radicals_formed": "CS(=O)(=O)OCCc1cc[c]s1 + [H]", "bond_dissociation_enthalpy_kj_per_mol": 493.1}

## O=C(O)C#CCc1ccc(F)cc1

{"bond": "C-H", "radicals_formed": "O=C(O)C#C[CH]c1ccc(F)cc1 + [H]", "bond_dissociation_enthalpy_kj_per_mol": 327.4}
{"bond": "C-C", "radicals_formed": "[CH2]C#CC(=O)O + Fc1cc[c]cc1", "bond_dissociation_enthalpy_kj_per_mol": 381.4}
{"bond": "C-O", "radicals_formed": "O=[C]C#CCc1ccc(F)cc1 + [OH]", "bond_dissociation_enthalpy_kj_per_mol": 441.5}
{"bond": "O-H", "radicals_formed": "[O]C(=O)C#CCc1ccc(F)cc1 + [H]", "bond_dissociation_enthalpy_kj_per_mol": 456.2}
{"bond": "C-H", "radicals_formed": "O=C(O)C#CCc1[c]cc(F)cc1 + [H]", "bond_dissociation_enthalpy_kj_per_mol": 472.6}
{"bond": "C-C", "radicals_formed": "[C]#CC(=O)O + [CH2]c1ccc(F)cc1", "bond_dissociation_enthalpy_kj_per_mol": 477.5}
{"bond": "C-H", "radicals_formed": "O=C(O)C#CCc1c[c]c(F)cc1 + [H]", "bond_dissociation_enthalpy_kj_per_mol": 481.7}
{"bond": "C-C", "radicals_formed": "O=[C]O + [C]#CCc1ccc(F)cc1", "bond_dissociation_enthalpy_kj_per_mol": 510.7}
{"bond": "C-F", "radicals_formed": "O=C(O)C#CCc1cc[c]cc1 + [F]", "bond_dissociation_enthalpy_kj_per_mol": 529.6}

## C=Cc1cc(Cl)nc(Br)c1

{"bond": "C-Br", "radicals_formed": "C=Cc1c[c]nc(Cl)c1 + [Br]", "bond_dissociation_enthalpy_kj_per_mol": 325.8}
{"bond": "C-Cl", "radicals_formed": "C=Cc1c[c]nc(Br)c1 + [Cl]", "bond_dissociation_enthalpy_kj_per_mol": 389.9}
{"bond": "C-H", "radicals_formed": "C=[C]c1cc(Cl)nc(Br)c1 + [H]", "bond_dissociation_enthalpy_kj_per_mol": 435.7}
{"bond": "C-H", "radicals_formed": "[CH]=Cc1cc(Cl)nc(Br)c1 + [H]", "bond_dissociation_enthalpy_kj_per_mol": 465.3}
{"bond": "C-H", "radicals_formed": "C=Cc1[c]c(Br)nc(Cl)c1 + [H]", "bond_dissociation_enthalpy_kj_per_mol": 479.7}
{"bond": "C-H", "radicals_formed": "C=Cc1[c]c(Cl)nc(Br)c1 + [H]", "bond_dissociation_enthalpy_kj_per_mol": 480.2}
{"bond": "C-C", "radicals_formed": "[CH]=C + Clc1c[c]cc(Br)n1", "bond_dissociation_enthalpy_kj_per_mol": 487.2}

## CC(=O)NC=CN(C)C

{"bond": "C-N", "radicals_formed": "C[N]C=CNC(C)=O + [CH3]", "bond_dissociation_enthalpy_kj_per_mol": 244.2}
{"bond": "C-N", "radicals_formed": "C[C]=O + CN(C)C=C[NH]", "bond_dissociation_enthalpy_kj_per_mol": 315.9}
{"bond": "N-H", "radicals_formed": "CC(=O)[N]C=CN(C)C + [H]", "bond_dissociation_enthalpy_kj_per_mol": 348.2}
{"bond": "C-C", "radicals_formed": "[CH3] + CN(C)C=CN[C]=O", "bond_dissociation_enthalpy_kj_per_mol": 372.9}
{"bond": "C-H", "radicals_formed": "[CH2]N(C)C=CNC(C)=O + [H]", "bond_dissociation_enthalpy_kj_per_mol": 388.1}
{"bond": "C-N", "radicals_formed": "[CH]=CNC(C)=O + C[N]C", "bond_dissociation_enthalpy_kj_per_mol": 394.9}
{"bond": "C-H", "radicals_formed": "[CH2]C(=O)NC=CN(C)C + [H]", "bond_dissociation_enthalpy_kj_per_mol": 409.4}
{"bond": "C-H", "radicals_formed": "CC(=O)NC=[C]N(C)C + [H]", "bond_dissociation_enthalpy_kj_per_mol": 440.3}
{"bond": "C-H", "radicals_formed": "CC(=O)N[C]=CN(C)C + [H]", "bond_dissociation_enthalpy_kj_per_mol": 449.6}
{"bond": "C-N", "radicals_formed": "CC([NH])=O + [CH]=CN(C)C", "bond_dissociation_enthalpy_kj_per_mol": 454.5}

## CC(=O)Nc1ncc(N(C)C)cn1

{"bond": "C-N", "radicals_formed": "C[N]c1cnc(NC(C)=O)nc1 + [CH3]", "bond_dissociation_enthalpy_kj_per_mol": 287.5}
{"bond": "C-N", "radicals_formed": "C[C]=O + CN(C)c1cnc([NH])nc1", "bond_dissociation_enthalpy_kj_per_mol": 358.3}
{"bond": "C-C", "radicals_formed": "[CH3] + CN(C)c1cnc(N[C]=O)nc1", "bond_dissociation_enthalpy_kj_per_mol": 368.9}
{"bond": "C-H", "radicals_formed": "[CH2]N(C)c1cnc(NC(C)=O)nc1 + [H]", "bond_dissociation_enthalpy_kj_per_mol": 379.8}
{"bond": "C-N", "radicals_formed": "CC(=O)Nc1nc[c]cn1 + C[N]C", "bond_dissociation_enthalpy_kj_per_mol": 401.6}
{"bond": "C-H", "radicals_formed": "[CH2]C(=O)Nc1ncc(N(C)C)cn1 + [H]", "bond_dissociation_enthalpy_kj_per_mol": 409.9}
{"bond": "N-H", "radicals_formed": "CC(=O)[N]c1ncc(N(C)C)cn1 + [H]", "bond_dissociation_enthalpy_kj_per_mol": 415.9}
{"bond": "C-H", "radicals_formed": "CC(=O)Nc1n[c]c(N(C)C)cn1 + [H]", "bond_dissociation_enthalpy_kj_per_mol": 437.1}
{"bond": "C-N", "radicals_formed": "CC([NH])=O + CN(C)c1cn[c]nc1", "bond_dissociation_enthalpy_kj_per_mol": 469.1}